Computed bond strengths (isolated molecules, 298.15 K, machine-learned potential, ±0.5 kcal/mol):

CC(=O)Nc1ccc(C=O)nc1

bond  radicals formed                                bond dissociation enthalpy (kcal/mol)
C-C   methyl radical, [CH3] + O=[C]Nc1ccc(C=O)nc1    89.0
C-N   acetyl radical, C[C]=O + [NH]c1ccc(C=O)nc1     83.7
C-N   CC([NH])=O + O=Cc1cc[c]cn1                     111.0
C-C   CC(=O)Nc1cc[c]nc1 + formyl radical, [CH]=O     95.8
C-H   [CH2]C(=O)Nc1ccc(C=O)nc1 + hydrogen atom, [H]  98.0
N-H   CC(=O)[N]c1ccc(C=O)nc1 + hydrogen atom, [H]    97.8
C-H   CC(=O)Nc1[c]cc(C=O)nc1 + hydrogen atom, [H]    113.1
C-H   CC(=O)Nc1c[c]c(C=O)nc1 + hydrogen atom, [H]    114.9
C-H   CC(=O)Nc1ccc([C]=O)nc1 + hydrogen atom, [H]    93.1
C-H   CC(=O)Nc1[c]nc(C=O)cc1 + hydrogen atom, [H]    106.5

CC(=O)Nc1ccc(CN)cn1

bond  radicals formed                                bond dissociation enthalpy (kcal/mol)
C-C   methyl radical, [CH3] + NCc1ccc(N[C]=O)nc1     88.4
C-N   acetyl radical, C[C]=O + [NH]c1ccc(CN)cn1      86.6
C-N   CC([NH])=O + NCc1cc[c]nc1                      110.8
C-C   CC(=O)Nc1cc[c]cn1 + [CH2]N                     96.9
C-N   [CH2]c1ccc(NC(C)=O)nc1 + amino radical, [NH2]  73.1
C-H   [CH2]C(=O)Nc1ccc(CN)cn1 + hydrogen atom, [H]   98.3
N-H   CC(=O)[N]c1ccc(CN)cn1 + hydrogen atom, [H]     103.6
C-H   CC(=O)Nc1[c]cc(CN)cn1 + hydrogen atom, [H]     114.0
C-H   CC(=O)Nc1c[c]c(CN)cn1 + hydrogen atom, [H]     112.3
C-H   CC(=O)Nc1ccc([CH]N)cn1 + hydrogen atom, [H]    80.4
N-H   CC(=O)Nc1ccc(C[NH])cn1 + hydrogen atom, [H]    100.4
C-H   CC(=O)Nc1ccc(CN)[c]n1 + hydrogen atom, [H]     107.7